**Computed conformers of C=C(C)/C=C/[C@@H](C=O)c1ccc(Cl)cc1 (gas phase, atoms numbered as in the SMILES, hydrogens last, ±0.4 kJ/mol)**

conformer: shape | ΔE (kJ/mol)
- 1: C1-C2-C4-C5 -180°; C4-C5-C6-C7 -138°; C5-C6-C7-O8 0°; C5-C6-C9-C10 109° | 0.00
- 2: C1-C2-C4-C5 180°; C4-C5-C6-C7 124°; C5-C6-C7-O8 11°; C5-C6-C9-C10 110° | 1.38
- 3: C1-C2-C4-C5 179°; C4-C5-C6-C7 13°; C5-C6-C7-O8 -115°; C5-C6-C9-C10 -38° | 2.03
- 4: C1-C2-C4-C5 180°; C4-C5-C6-C7 121°; C5-C6-C7-O8 -129°; C5-C6-C9-C10 3° | 2.07